# Enthalpies of isomers (computed, isolated molecules, 298.15 K)

## C6H9BrO2 (±0.19 kcal/mol)

isomer: enthalpy above the lowest of these (kcal/mol)
- CC(=O)[C@@H](Br)C[C@@H]1CO1: 0.0
- CC(=O)[C@@H](Br)C[C@H]1CO1: 0.2

## C15H20O5S (±0.3 kcal/mol)

- C#C[C@@]1(C(=O)OCS)C[C@@H](OC)[C@@H]2CCC[C@@](O)(C=O)[C@H]21: 0.0
- C#C[C@@]1(C(=O)OCS)C[C@@H](OC)[C@H]2CCC[C@](O)(C=O)[C@@H]21: 0.1
- C#C[C@@]1(C(=O)OCS)C[C@@H](OC)[C@@H]2CCC[C@](O)(C=O)[C@@H]21: 0.6
- C#C[C@@]1(C(=O)OCS)C[C@@H](OC)[C@H]2CCC[C@@](O)(C=O)[C@H]21: 1.1

## C12H21F2NO2 (±0.7 kcal/mol)

- CO[C@@]12CCC[C@@H](O)[C@]1(C(F)F)CCC[C@H]2N: 0.0
- CCO[C@@H]1CNC[C@@H]2C[C@H](C(F)F)[C@@H](CO)[C@@H]21: 2.3
- CC[C@@]1(N(C)CC(C)=O)CCCO[C@H]1C(F)F: 16.8

## C8H14O2S (±0.2 kcal/mol)

- CS[C@@H]1CCC[C@@H](C(C)=O)O1: 0.0
- CS[C@@H]1CCC[C@H](C(C)=O)O1: 0.7

## C9H18O3 (±0.2 kcal/mol)

- CC(=O)CC[C@@H](O)[C@H](O)C(C)C: 0.0
- CC(=O)CC[C@@H](O)[C@@H](O)C(C)C: 0.7

## C12H12N2O (±0.2 kcal/mol)

- CC(=O)NC/C=C/c1cccc(C#N)c1: 0.0
- CC(=O)NC/C=C\c1cccc(C#N)c1: 2.0